## Calculated heats of reaction (gas phase, 298.15 K, ±2 to 5 kJ/mol)

reaction: ΔH (kJ/mol); ΔG (kJ/mol)
C#Cc1c[nH]c2cc(C#N)ccc12 + [H][H] = C=Cc1c[nH]c2cc(C#N)ccc12: -168.0; -131.3
C#Cc1c[nH]c2cc(C#N)ccc12 + O = C#Cc1c[nH]c2cc(C(N)=O)ccc12: -74.0; -26.4
C#Cc1c[nH]c2cc(C#N)ccc12 + ClCl = C#Cc1c(Cl)[nH]c2cc(C#N)ccc12 + Cl: -112.5; -111.0
C#Cc1c[nH]c2cc(C#N)ccc12 + ClCl = C#Cc1c[nH]c2cc(C#N)cc(Cl)c12 + Cl: -112.2; -109.7
C#Cc1c[nH]c2cc(C#N)ccc12 + C = C#C + Cc1c[nH]c2cc(C#N)ccc12: 35.6; 34.2
C#Cc1c[nH]c2cc(C#N)ccc12 + C = C#Cc1c[nH]c2cc(C)ccc12 + C#N: 41.4; 37.3
C#Cc1c[nH]c2cc(C#N)ccc12 + O[N+](=O)[O-] = C#Cc1c[nH]c2cc(C#N)c([N+](=O)[O-])cc12 + O: -101.7; -95.3
C#Cc1c[nH]c2cc(C#N)ccc12 + O[N+](=O)[O-] = C#Cc1c([N+](=O)[O-])[nH]c2cc(C#N)ccc12 + O: -107.0; -101.1
CC(C)c1nc(Nc2nnoc2Cl)cc2ccnnc12 + C = CC + CCc1nc(Nc2nnoc2Cl)cc2ccnnc12: 15.3; 10.4
CC(C)c1nc(Nc2nnoc2Cl)cc2ccnnc12 + ClCl = CC(C)c1nc(Nc2nnoc2Cl)cc2c(Cl)cnnc12 + Cl: -119.7; -117.1
CC(C)c1nc(Nc2nnoc2Cl)cc2ccnnc12 + O[N+](=O)[O-] = CC(C)c1nc(Nc2nnoc2Cl)cc2cc([N+](=O)[O-])nnc12 + O: -106.9; -100.4
CC(C)c1nc(Nc2nnoc2Cl)cc2ccnnc12 + O[N+](=O)[O-] = CC(C)c1nc(Nc2nnoc2Cl)c([N+](=O)[O-])c2ccnnc12 + O: -117.6; -108.5
CC(C)c1nc(Nc2nnoc2Cl)cc2ccnnc12 + ClCl = CC(C)(Cl)c1nc(Nc2nnoc2Cl)cc2ccnnc12 + Cl: -114.3; -108.7
CC(C)c1nc(Nc2nnoc2Cl)cc2ccnnc12 + ClCl = CC(C)c1nc(Nc2nnoc2Cl)cc2cc(Cl)nnc12 + Cl: -120.6; -118.4
CC(C)c1nc(Nc2nnoc2Cl)cc2ccnnc12 + C = CCC + Cc1nc(Nc2nnoc2Cl)cc2ccnnc12: 14.8; 5.3
CC(C)c1nc(Nc2nnoc2Cl)cc2ccnnc12 + ClCl = CC(CCl)c1nc(Nc2nnoc2Cl)cc2ccnnc12 + Cl: -120.7; -116.9
O=C(O)N1CCN(S)CC1 + ClCl = O=C(O)N1CCN(S)C(Cl)C1 + Cl: -128.0; -125.7
O=C(O)N1CCN(S)CC1 + CN = CNC(=O)N1CCN(S)CC1 + O: -11.6; -6.6
O=C(O)N1CCN(S)CC1 + ClCl = O=C(O)N1CCN(S)CC1Cl + Cl: -128.8; -126.2
O=C(O)N1CCN(S)CC1 + CO = COC(=O)N1CCN(S)CC1 + O: -17.1; -12.1
FC(F)(F)c1ccc2cccc(C3CC3)c2c1 + [H][H] = CCCc1cccc2ccc(C(F)(F)F)cc12: -149.9; -117.2
FC(F)(F)c1ccc2cccc(C3CC3)c2c1 + ClCl = FC(F)(F)c1ccc2cc(Cl)cc(C3CC3)c2c1 + Cl: -123.0; -120.6
FC(F)(F)c1ccc2cccc(C3CC3)c2c1 + ClCl = FC(F)(F)c1ccc2cccc(C3(Cl)CC3)c2c1 + Cl: -120.1; -116.1
FC(F)(F)c1ccc2cccc(C3CC3)c2c1 + ClCl = FC(F)(F)c1ccc2cccc(C3CC3Cl)c2c1 + Cl: -119.1; -116.0
FC(F)(F)c1ccc2cccc(C3CC3)c2c1 + O[N+](=O)[O-] = O=[N+]([O-])c1cc(C(F)(F)F)cc2c(C3CC3)cccc12 + O: -105.1; -98.9
FC(F)(F)c1ccc2cccc(C3CC3)c2c1 + [H][H] = CC(C)c1cccc2ccc(C(F)(F)F)cc12: -149.7; -115.1
FC(F)(F)c1ccc2cccc(C3CC3)c2c1 + C = Cc1ccc2cccc(C3CC3)c2c1 + FC(F)F: 24.1; 14.7
FC(F)(F)c1ccc2cccc(C3CC3)c2c1 + ClCl = FC(F)(F)c1ccc2cccc(C3CC3)c2c1Cl + Cl: -75.8; -70.2
COCOC(=O)C[N+](=O)[O-] + ClCl = COC(Cl)OC(=O)C[N+](=O)[O-] + Cl: -123.2; -120.1
COCOC(=O)C[N+](=O)[O-] + ClCl = O=C(C[N+](=O)[O-])OCOCCl + Cl: -125.2; -119.6
COCOC(=O)C[N+](=O)[O-] + O = COCO + O=C(O)C[N+](=O)[O-]: 9.3; 2.9
COCOC(=O)C[N+](=O)[O-] + C = CC[N+](=O)[O-] + COCOC=O: 15.5; 5.6
COCOC(=O)C[N+](=O)[O-] + C = COCOC(C)=O + C[N+](=O)[O-]: -6.5; -21.0
COCOC(=O)C[N+](=O)[O-] + 3 [H][H] = COCOC(=O)CN + 2 O: -454.0; -442.2
O=C(O)CC(F)C(F)F + ClCl = O=C(O)C(Cl)C(F)C(F)F + Cl: -90.6; -87.4
O=C(O)CC(F)C(F)F + ClCl = O=C(O)CC(F)(Cl)C(F)F + Cl: -114.5; -109.0
O=C(O)CC(F)C(F)F = CC(F)C(F)F + O=C=O: -36.3; -80.0
O=C(O)CC(F)C(F)F + CN = CNC(=O)CC(F)C(F)F + O: -31.2; -28.6
O=C(O)CC(F)C(F)F + CO = COC(=O)CC(F)C(F)F + O: -21.9; -16.4
O=C(O)CC(F)C(F)F + C = CC(=O)O + CC(F)C(F)F: 1.7; -8.5
O=C(O)CC(F)C(F)F + C = CCC(=O)O + FCC(F)F: 23.0; 12.7